Bonds broken and formed, computed (isolated molecules, 298.15 K, bond dissociation enthalpies in kJ/mol, ±2 kJ/mol)

COC(C)(O)CN + Cl -> CC(O)(Cl)CN + CO; broken C-O in COC(C)(O)CN 374.8, Cl-H in Cl 431.1; formed C-Cl in CC(O)(Cl)CN 355.6, O-H in CO 438.1; ΔH 805.9 - 793.7 = 12.2 kJ/mol

CN(C)CNC(=O)NCCl + [H][H] -> CN(C)CNC=O + NCCl; broken C-N in CN(C)CNC(=O)NCCl 399.6, H-H in [H][H] 435.4; formed C-H in CN(C)CNC=O 389.3, N-H in NCCl 434.5; ΔH 835.0 - 823.8 = 11.2 kJ/mol